Calculated bond lengths and angles (isolated molecules, atoms numbered as in the SMILES, hydrogens last):

CP(C)N1CC[C@@H](S(=O)(=O)CS(C)(=O)=O)[C@@H]1CCO:

| bond | length (Å) |
| --- | --- |
| C1-P2 | 1.833 |
| P2-C3 | 1.836 |
| P2-N4 | 1.696 |
| N4-C5 | 1.462 |
| C5-C6 | 1.526 |
| C6-C7 | 1.533 |
| C7-S8 | 1.780 |
| S8=O9 | 1.436 |
| S8=O10 | 1.434 |
| S8-C11 | 1.797 |
| C11-S12 | 1.785 |
| S12-C13 | 1.757 |
| S12=O14 | 1.437 |
| S12=O15 | 1.430 |
| C7-C16 | 1.534 |
| C16-C17 | 1.530 |
| C17-C18 | 1.520 |
| C18-O19 | 1.421 |
| C16-N4 | 1.464 |

| angle | value (degrees) |
| --- | --- |
| C1-P2-C3 | 98.2 |
| C1-P2-N4 | 101.5 |
| C3-P2-N4 | 104.1 |
| P2-N4-C5 | 124.9 |
| P2-N4-C16 | 118.7 |
| C5-N4-C16 | 112.2 |
| N4-C5-C6 | 104.2 |
| C5-C6-C7 | 104.0 |
| C6-C7-S8 | 108.9 |
| C6-C7-C16 | 103.7 |
| S8-C7-C16 | 112.4 |
| C7-S8-O9 | 108.7 |
| C7-S8-O10 | 110.1 |
| C7-S8-C11 | 105.9 |

CP(C)N1CC[C@@H](S(=O)(=O)CS(C)(=O)=O)[C@H]1CCO:

| bond | length (Å) |
| --- | --- |
| C1-P2 | 1.827 |
| P2-C3 | 1.838 |
| P2-N4 | 1.696 |
| N4-C5 | 1.467 |
| C5-C6 | 1.527 |
| C6-C7 | 1.524 |
| C7-S8 | 1.772 |
| S8=O9 | 1.432 |
| S8=O10 | 1.435 |
| S8-C11 | 1.793 |
| C11-S12 | 1.789 |
| S12-C13 | 1.758 |
| S12=O14 | 1.435 |
| S12=O15 | 1.431 |
| C7-C16 | 1.541 |
| C16-C17 | 1.528 |
| C17-C18 | 1.522 |
| C18-O19 | 1.418 |
| C16-N4 | 1.476 |

| angle | value (degrees) |
| --- | --- |
| C1-P2-C3 | 98.9 |
| C1-P2-N4 | 101.0 |
| C3-P2-N4 | 105.6 |
| P2-N4-C5 | 123.6 |
| P2-N4-C16 | 117.6 |
| C5-N4-C16 | 111.7 |
| N4-C5-C6 | 104.6 |
| C5-C6-C7 | 101.1 |
| C6-C7-S8 | 114.6 |
| C6-C7-C16 | 103.7 |
| S8-C7-C16 | 114.4 |
| C7-S8-O9 | 110.5 |
| C7-S8-O10 | 108.7 |
| C7-S8-C11 | 104.0 |

CP(C)N1CC[C@@H]1[C@@H](N)C(=O)O/C=N/O:

| bond | length (Å) |
| --- | --- |
| C1-P2 | 1.827 |
| P2-C3 | 1.840 |
| P2-N4 | 1.700 |
| N4-C5 | 1.481 |
| C5-C6 | 1.542 |
| C6-C7 | 1.543 |
| C7-C8 | 1.531 |
| C8-N9 | 1.449 |
| C8-C10 | 1.520 |
| C10=O11 | 1.196 |
| C10-O12 | 1.371 |
| O12-C13 | 1.363 |
| C13=N14 | 1.267 |
| N14-O15 | 1.403 |
| C7-N4 | 1.478 |

| angle | value (degrees) |
| --- | --- |
| C1-P2-C3 | 98.7 |
| C1-P2-N4 | 99.3 |
| C3-P2-N4 | 104.4 |
| P2-N4-C5 | 129.0 |
| P2-N4-C7 | 122.7 |
| C5-N4-C7 | 92.1 |
| N4-C5-C6 | 88.9 |
| C5-C6-C7 | 87.3 |
| C6-C7-C8 | 121.0 |
| C6-C7-N4 | 89.0 |
| C8-C7-N4 | 114.3 |
| C7-C8-N9 | 109.5 |
| C7-C8-C10 | 109.1 |
| N9-C8-C10 | 112.7 |

CP(C)N1CC[C@@H]1[C@H](N)C(=O)O/C=N/O:

| bond | length (Å) |
| --- | --- |
| C1-P2 | 1.828 |
| P2-C3 | 1.840 |
| P2-N4 | 1.702 |
| N4-C5 | 1.478 |
| C5-C6 | 1.542 |
| C6-C7 | 1.545 |
| C7-C8 | 1.529 |
| C8-N9 | 1.449 |
| C8-C10 | 1.516 |
| C10=O11 | 1.200 |
| C10-O12 | 1.365 |
| O12-C13 | 1.364 |
| C13=N14 | 1.267 |
| N14-O15 | 1.403 |
| C7-N4 | 1.471 |

| angle | value (degrees) |
| --- | --- |
| C1-P2-C3 | 98.5 |
| C1-P2-N4 | 99.7 |
| C3-P2-N4 | 103.6 |
| P2-N4-C5 | 129.6 |
| P2-N4-C7 | 122.8 |
| C5-N4-C7 | 92.0 |
| N4-C5-C6 | 88.6 |
| C5-C6-C7 | 86.8 |
| C6-C7-C8 | 118.6 |
| C6-C7-N4 | 88.8 |
| C8-C7-N4 | 115.0 |
| C7-C8-N9 | 108.5 |
| C7-C8-C10 | 108.5 |
| N9-C8-C10 | 113.7 |

CP(C)N1CC[C@@H]2CCCC[C@H]21:

| bond | length (Å) |
| --- | --- |
| C1-P2 | 1.831 |
| P2-C3 | 1.845 |
| P2-N4 | 1.694 |
| N4-C5 | 1.477 |
| C5-C6 | 1.537 |
| C6-C7 | 1.521 |
| C7-C8 | 1.515 |
| C8-C9 | 1.531 |
| C9-C10 | 1.530 |
| C10-C11 | 1.532 |
| C11-C12 | 1.515 |
| C12-N4 | 1.463 |
| C12-C7 | 1.520 |

| angle | value (degrees) |
| --- | --- |
| C1-P2-C3 | 97.9 |
| C1-P2-N4 | 100.1 |
| C3-P2-N4 | 105.3 |
| P2-N4-C5 | 123.6 |
| P2-N4-C12 | 119.8 |
| C5-N4-C12 | 108.8 |
| N4-C5-C6 | 105.1 |
| C5-C6-C7 | 102.6 |
| C6-C7-C8 | 119.8 |
| C6-C7-C12 | 101.5 |
| C8-C7-C12 | 110.9 |
| C7-C8-C9 | 108.8 |
| C8-C9-C10 | 112.2 |
| C9-C10-C11 | 112.7 |

CP(C)N1CCC[C@@H](C(=O)O)C1:

| bond | length (Å) |
| --- | --- |
| C1-P2 | 1.842 |
| P2-C3 | 1.830 |
| P2-N4 | 1.707 |
| N4-C5 | 1.460 |
| C5-C6 | 1.521 |
| C6-C7 | 1.524 |
| C7-C8 | 1.521 |
| C8-C9 | 1.505 |
| C9=O10 | 1.203 |
| C9-O11 | 1.353 |
| C8-C12 | 1.535 |
| C12-N4 | 1.451 |

| angle | value (degrees) |
| --- | --- |
| C1-P2-C3 | 98.2 |
| C1-P2-N4 | 104.5 |
| C3-P2-N4 | 101.2 |
| P2-N4-C5 | 116.1 |
| P2-N4-C12 | 121.0 |
| C5-N4-C12 | 112.0 |
| N4-C5-C6 | 110.2 |
| C5-C6-C7 | 110.7 |
| C6-C7-C8 | 110.1 |
| C7-C8-C9 | 111.8 |
| C7-C8-C12 | 110.3 |
| C9-C8-C12 | 109.1 |
| C8-C9-O10 | 126.2 |
| C8-C9-O11 | 111.5 |